Calculated bonds broken and formed (isolated molecules, 298.15 K, bond dissociation enthalpies in kJ/mol, machine-learned potential, ±2 kJ/mol)

CC(=O)CCS(=O)(=O)O + hydrogen bromide, Br -> CC(=O)CBr + CS(=O)(=O)O: ΔH 47 kJ/mol
  broken: C-C in CC(=O)CCS(=O)(=O)O 382, Br-H in hydrogen bromide, Br 365
  formed: C-Br in CC(=O)CBr 262, C-H in CS(=O)(=O)O 438